Enthalpies of homolysis, computed (gas phase, 298.15 K, from a machine-learned potential, ±2 kJ/mol)

O=Cc1cc2cccc(C(F)(F)F)c2[nH]1

bond	radicals formed	enthalpy of homolysis (kJ/mol)
C-H	O=[C]c1cc2cccc(C(F)(F)F)c2[nH]1 + [H]	384.9
N-H	O=CC1=Cc2cccc(C(F)(F)F)c2[N]1 + [H]	415.5
C-C	[CH]=O + FC(F)(F)c1cccc2c[c][nH]c12	449.3
C-C	O=Cc1cc2ccc[c]c2[nH]1 + F[C](F)F	465.0
C-H	O=Cc1cc2[c]ccc(C(F)(F)F)c2[nH]1 + [H]	475.6
C-H	O=Cc1cc2c[c]cc(C(F)(F)F)c2[nH]1 + [H]	476.8
C-H	O=Cc1cc2cc[c]c(C(F)(F)F)c2[nH]1 + [H]	477.8
C-F	O=Cc1cc2cccc([C](F)F)c2[nH]1 + [F]	492.0
C-H	O=Cc1[c]c2cccc(C(F)(F)F)c2[nH]1 + [H]	504.7

CCCc1ccccc1

bond	radicals formed	enthalpy of homolysis (kJ/mol)
C-C	[CH2]C + [CH2]c1ccccc1	321.3
C-H	CC[CH]c1ccccc1 + [H]	368.2
C-C	[CH3] + [CH2]Cc1ccccc1	376.6
C-H	C[CH]Cc1ccccc1 + [H]	414.5
C-H	[CH2]CCc1ccccc1 + [H]	424.5
C-C	[CH2]CC + [c]1ccccc1	429.4
C-H	CCCc1c[c]ccc1 + [H]	470.4
C-H	CCCc1[c]cccc1 + [H]	470.4
C-H	CCCc1cc[c]cc1 + [H]	472.2

CSCC(=O)CC(O)[N+](=O)[O-]

bond	radicals formed	enthalpy of homolysis (kJ/mol)
C-N	CSCC(=O)C[CH]O + O=[N+][O-]	251.1
C-S	C[S] + [CH2]C(=O)CC(O)[N+](=O)[O-]	287.5
C-C	[CH2]C(=O)CSC + O=[N+]([O-])[CH]O	314.1
C-S	[CH3] + O=C(C[S])CC(O)[N+](=O)[O-]	321.6
C-C	[CH2]SC + O=[C]CC(O)[N+](=O)[O-]	337.0
C-H	CS[CH]C(=O)CC(O)[N+](=O)[O-] + [H]	349.7
C-H	CSCC(=O)C[C](O)[N+](=O)[O-] + [H]	364.2
C-C	CSC[C]=O + [CH2]C(O)[N+](=O)[O-]	365.4
C-H	CSCC(=O)[CH]C(O)[N+](=O)[O-] + [H]	398.3
C-H	[CH2]SCC(=O)CC(O)[N+](=O)[O-] + [H]	402.1
C-O	CSCC(=O)C[CH][N+](=O)[O-] + [OH]	405.7
O-H	CSCC(=O)CC([O])[N+](=O)[O-] + [H]	461.0

C=CCC(=O)CC(F)(F)F

bond	radicals formed	enthalpy of homolysis (kJ/mol)
C-C	[CH2]C=C + O=[C]CC(F)(F)F	290.2
C-H	C=C[CH]C(=O)CC(F)(F)F + [H]	336.8
C-C	C=CC[C]=O + [CH2]C(F)(F)F	347.9
C-C	[CH2]C(=O)CC=C + F[C](F)F	384.4
C-C	[CH]=C + [CH2]C(=O)CC(F)(F)F	392.1
C-H	C=CCC(=O)[CH]C(F)(F)F + [H]	409.6
C-H	C=[C]CC(=O)CC(F)(F)F + [H]	454.5
C-H	[CH]=CCC(=O)CC(F)(F)F + [H]	465.2
C-F	C=CCC(=O)C[C](F)F + [F]	528.0